Conformers (calculated, isolated molecules, atoms numbered as in the SMILES, hydrogens last, ±0.004 eV)

NS(=O)(=O)[C@H]1C[C@@H]1C(=O)OCC(F)(F)F:

{"conformer": "1", "shape": "H16-N1-S2-O3 -2°; N1-S2-C5-C6 -151°; C6-C7-C8-O9 -32°; C7-C8-O10-C11 180°; C8-O10-C11-C12 -179°", "energy_above_the_lowest_ev": 0.000}
{"conformer": "2", "shape": "H16-N1-S2-O3 126°; N1-S2-C5-C6 -151°; C6-C7-C8-O9 -30°; C7-C8-O10-C11 177°; C8-O10-C11-C12 -103°", "energy_above_the_lowest_ev": 0.001}
{"conformer": "3", "shape": "H16-N1-S2-O3 -2°; N1-S2-C5-C6 -152°; C6-C7-C8-O9 -33°; C7-C8-O10-C11 178°; C8-O10-C11-C12 -106°", "energy_above_the_lowest_ev": 0.001}
{"conformer": "4", "shape": "H16-N1-S2-O3 -1°; N1-S2-C5-C6 -151°; C6-C7-C8-O9 -35°; C7-C8-O10-C11 -177°; C8-O10-C11-C12 104°", "energy_above_the_lowest_ev": 0.007}
{"conformer": "5", "shape": "H16-N1-S2-O3 48°; N1-S2-C5-C6 85°; C6-C7-C8-O9 -35°; C7-C8-O10-C11 -180°; C8-O10-C11-C12 177°", "energy_above_the_lowest_ev": 0.042}

C=Cc1cc(C2CC2)cc(SC)n1:

{"conformer": "1", "shape": "C1-C2-C3-C4 -180°; C4-C5-C6-C7 -36°; C9-C10-S11-C12 180°", "energy_above_the_lowest_ev": 0.000}
{"conformer": "2", "shape": "C1-C2-C3-C4 180°; C4-C5-C6-C7 -145°; C9-C10-S11-C12 180°", "energy_above_the_lowest_ev": 0.062}
{"conformer": "3", "shape": "C1-C2-C3-C4 179°; C4-C5-C6-C7 -106°; C9-C10-S11-C12 -179°", "energy_above_the_lowest_ev": 0.073}
{"conformer": "4", "shape": "C1-C2-C3-C4 4°; C4-C5-C6-C7 -127°; C9-C10-S11-C12 179°", "energy_above_the_lowest_ev": 0.113}

C=C[C@H](O)[C@H](O)CF:

{"conformer": "1", "shape": "C1-C2-C3-O4 -138°; C2-C3-O4-H13 -171°; C2-C3-C5-O6 177°; C3-C5-O6-H15 -168°; C3-C5-C7-F8 172°; hydrogen bond O4-H···O6 2.21 Å", "energy_above_the_lowest_ev": 0.000}
{"conformer": "2", "shape": "C1-C2-C3-O4 -120°; C2-C3-O4-H13 50°; C2-C3-C5-O6 61°; C3-C5-O6-H15 50°; C3-C5-C7-F8 -61°", "energy_above_the_lowest_ev": 0.010}
{"conformer": "3", "shape": "C1-C2-C3-O4 -128°; C2-C3-O4-H13 -61°; C2-C3-C5-O6 173°; C3-C5-O6-H15 -34°; C3-C5-C7-F8 50°; hydrogen bond O6-H···O4 2.12 Å", "energy_above_the_lowest_ev": 0.017}
{"conformer": "4", "shape": "C1-C2-C3-O4 7°; C2-C3-O4-H13 53°; C2-C3-C5-O6 -60°; C3-C5-O6-H15 -171°; C3-C5-C7-F8 175°", "energy_above_the_lowest_ev": 0.031}
{"conformer": "5", "shape": "C1-C2-C3-O4 -116°; C2-C3-O4-H13 51°; C2-C3-C5-O6 -56°; C3-C5-O6-H15 -74°; C3-C5-C7-F8 66°", "energy_above_the_lowest_ev": 0.042}

N#Cc1ccc([C@](O)(C#N)CC(F)F)cc1:

{"conformer": "1", "shape": "C5-C6-C7-O8 160°; C6-C7-O8-H19 166°; C6-C7-C11-C12 172°; C7-C11-C12-F13 176°", "energy_above_the_lowest_ev": 0.000}
{"conformer": "2", "shape": "C5-C6-C7-O8 -34°; C6-C7-O8-H19 -63°; C6-C7-C11-C12 -175°; C7-C11-C12-F13 -70°", "energy_above_the_lowest_ev": 0.057}
{"conformer": "3", "shape": "C5-C6-C7-O8 134°; C6-C7-O8-H19 -52°; C6-C7-C11-C12 69°; C7-C11-C12-F13 -65°", "energy_above_the_lowest_ev": 0.061}
{"conformer": "4", "shape": "C5-C6-C7-O8 -37°; C6-C7-O8-H19 -60°; C6-C7-C11-C12 180°; C7-C11-C12-F13 -163°", "energy_above_the_lowest_ev": 0.090}
{"conformer": "5", "shape": "C5-C6-C7-O8 -134°; C6-C7-O8-H19 172°; C6-C7-C11-C12 173°; C7-C11-C12-F13 176°", "energy_above_the_lowest_ev": 0.098}

COC(=O)c1cccc(C(=O)OCCO)c1:

{"conformer": "1", "shape": "C1-O2-C3-O4 1°; O2-C3-C5-C6 -178°; C8-C9-C10-O11 -178°; C9-C10-O12-C13 176°; C10-O12-C13-C14 74°; hydrogen bond O15-H···O11 1.92 Å", "energy_above_the_lowest_ev": 0.000}
{"conformer": "2", "shape": "C1-O2-C3-O4 0°; O2-C3-C5-C6 0°; C8-C9-C10-O11 -2°; C9-C10-O12-C13 -179°; C10-O12-C13-C14 177°", "energy_above_the_lowest_ev": 0.005}
{"conformer": "3", "shape": "C1-O2-C3-O4 0°; O2-C3-C5-C6 178°; C8-C9-C10-O11 1°; C9-C10-O12-C13 -180°; C10-O12-C13-C14 -87°", "energy_above_the_lowest_ev": 0.016}
{"conformer": "4", "shape": "C1-O2-C3-O4 0°; O2-C3-C5-C6 180°; C8-C9-C10-O11 177°; C9-C10-O12-C13 -180°; C10-O12-C13-C14 179°", "energy_above_the_lowest_ev": 0.017}
{"conformer": "5", "shape": "C1-O2-C3-O4 0°; O2-C3-C5-C6 -2°; C8-C9-C10-O11 -179°; C9-C10-O12-C13 -176°; C10-O12-C13-C14 -73°; hydrogen bond O15-H···O11 1.92 Å", "energy_above_the_lowest_ev": 0.018}

CN(C)[C@H](CC=O)Cc1ccc([N+](=O)[O-])cc1:

{"conformer": "1", "shape": "C1-N2-C4-C5 -78°; N2-C4-C5-C6 160°; C4-C5-C6-O7 -2°; N2-C4-C8-C9 -66°; C4-C8-C9-C10 -86°", "energy_above_the_lowest_ev": 0.000}
{"conformer": "2", "shape": "C1-N2-C4-C5 49°; N2-C4-C5-C6 160°; C4-C5-C6-O7 -2°; N2-C4-C8-C9 -70°; C4-C8-C9-C10 -85°", "energy_above_the_lowest_ev": 0.001}
{"conformer": "3", "shape": "C1-N2-C4-C5 74°; N2-C4-C5-C6 156°; C4-C5-C6-O7 -2°; N2-C4-C8-C9 -71°; C4-C8-C9-C10 -65°", "energy_above_the_lowest_ev": 0.032}
{"conformer": "4", "shape": "C1-N2-C4-C5 -157°; N2-C4-C5-C6 45°; C4-C5-C6-O7 -133°; N2-C4-C8-C9 -63°; C4-C8-C9-C10 -65°", "energy_above_the_lowest_ev": 0.048}
{"conformer": "5", "shape": "C1-N2-C4-C5 -51°; N2-C4-C5-C6 179°; C4-C5-C6-O7 -12°; N2-C4-C8-C9 73°; C4-C8-C9-C10 -69°", "energy_above_the_lowest_ev": 0.063}